Computed reaction enthalpies from bond strengths (gas phase, 298.15 K, bond dissociation enthalpies in kJ/mol, machine-learned potential, ±2 kJ/mol):

FC(F)(F)c1ccco1 + CCl → CF + FC(F)(Cl)c1ccco1; broken F-C in FC(F)(F)c1ccco1 497, C-Cl in CCl 350; formed F-C in CF 461, C-Cl in FC(F)(Cl)c1ccco1 326; ΔH 847 - 787 = 60 kJ/mol

FCc1ccco1 + [H][H] → CF + c1ccoc1; broken C-C in FCc1ccco1 463, H-H in [H][H] 435; formed C-H in CF 423, C-H in c1ccoc1 502; ΔH 898 - 925 = -27 kJ/mol

Fc1ccc(S)o1 + C → Cc1ccc(F)o1 + S; broken C-S in Fc1ccc(S)o1 402, C-H in C 438; formed C-C in Cc1ccc(F)o1 478, S-H in S 380; ΔH 840 - 858 = -18 kJ/mol

N#CCc1ccc(Br)o1 + O → N#CC(O)c1ccc(Br)o1 + [H][H]; broken C-H in N#CCc1ccc(Br)o1 324, O-H in O 496; formed C-O in N#CC(O)c1ccc(Br)o1 287, H-H in [H][H] 435; ΔH 820 - 722 = 98 kJ/mol

N#Cc1ccc(-c2ccc(-c3ccco3)o2)cc1 + Br → N#Cc1ccc(-c2ccc(Br)o2)cc1 + c1ccoc1; broken C-C in N#Cc1ccc(-c2ccc(-c3ccco3)o2)cc1 569, Br-H in Br 365; formed C-Br in N#Cc1ccc(-c2ccc(Br)o2)cc1 361, C-H in c1ccoc1 502; ΔH 934 - 863 = 71 kJ/mol

N#Cc1ccc(-c2ccc(S)o2)cc1 + CCl → Cc1ccc(S)o1 + N#Cc1ccc(Cl)cc1; broken C-C in N#Cc1ccc(-c2ccc(S)o2)cc1 535, C-Cl in CCl 350; formed C-C in Cc1ccc(S)o1 472, C-Cl in N#Cc1ccc(Cl)cc1 404; ΔH 885 - 876 = 9 kJ/mol

N#Cc1ccc(-c2ccco2)cc1 + BrBr → N#Cc1ccc(Br)cc1 + Brc1ccco1; broken C-C in N#Cc1ccc(-c2ccco2)cc1 537, Br-Br in BrBr 192; formed C-Br in N#Cc1ccc(Br)cc1 342, C-Br in Brc1ccco1 360; ΔH 729 - 702 = 27 kJ/mol